Geometry, calculated (isolated molecules, Å, at the energy minimum)

**C=C[C@@H]1CC[C@@H](SC)CC1, C9H16S**

26
C=C[C@@H]1CC[C@@H](SC)CC1 C9H16S
H 0.6078 -1.5064 0.8298
H 2.9199 -1.4752 -0.3478
C -3.9555 -0.3542 0.7678
C 2.8871 -0.4089 -0.1406
C -0.5934 0.6585 -1.4071
H 4.0286 1.3162 0.2519
H -1.3202 -0.3071 1.8305
H 1.1598 -0.2954 1.9750
H -0.6787 1.2333 1.2827
H -4.9991 -0.0491 0.7616
H 4.9856 -0.2443 -0.0035
C -1.4268 0.0152 -0.3045
C 0.6711 -0.4278 1.0086
H 0.7600 -0.9888 -1.7069
H -1.0872 0.5234 -2.3698
H -3.5796 -0.2902 1.7859
H -3.8873 -1.3805 0.4111
S -3.0783 0.7598 -0.3415
C 4.0278 0.2532 0.0464
C 0.8145 0.0724 -1.4419
C 1.5244 0.2065 -0.0923
H 1.6357 1.2732 0.1322
H -0.5376 1.7353 -1.2217
H -1.5500 -1.0490 -0.5319
C -0.7335 0.1680 1.0435
H 1.4048 0.5619 -2.2178

Rotational constants (GHz): 3.267, 0.510, 0.467

**FC(F)[C@H]1S[C@]2(OC(F)(F)F)CNCC[C@H]2[C@H]1NCc1conn1, C12H15F5N4O2S**

39
FC(F)[C@H]1S[C@]2(OC(F)(F)F)CNCC[C@H]2[C@H]1NCc1conn1 C12H15F5N4O2S
O -1.8302 0.9115 0.1367
S -2.0011 -1.7592 0.5849
N 0.9083 0.5128 1.1007
H -0.5922 1.3947 -3.7737
F -2.8148 2.3068 1.4528
C 0.1407 0.6106 -1.8871
H 0.0792 1.5838 -1.3976
O 5.1034 -1.0363 1.3312
H 1.4717 -1.1954 0.1310
C -2.6056 -0.4124 -1.7988
N 4.4271 -1.0039 2.5922
F -1.0843 -0.1929 2.9605
H 0.1649 1.1939 1.1194
H 2.3194 1.3218 -0.3114
F -3.5963 2.0904 -0.5353
N -2.2170 0.5961 -2.7679
F -3.9040 0.5306 0.8993
H -2.4819 -1.4018 -2.2429
F -0.8653 -2.3100 3.4312
C 2.1878 1.1032 0.7558
C 0.5378 -0.6847 0.3719
H 0.6836 -1.0883 3.1107
N 3.4116 -0.2818 2.4714
H -2.4790 1.5121 -2.4317
H -0.2035 -1.4468 -1.4661
C -0.2631 -0.4963 -0.9258
H 1.1710 0.4661 -2.2206
H -0.6084 -0.3574 -3.6549
H 2.2602 2.0511 1.2891
C -0.3047 -1.6564 1.2552
C -0.7987 0.5654 -3.0989
C -0.3150 -1.2818 2.7254
C 3.3087 0.2164 1.1851
H -3.6594 -0.2918 -1.5552
C -3.0195 1.4275 0.4859
H 4.7156 -0.1777 -0.5003
C 4.3731 -0.2795 0.5132
H 0.1160 -2.6602 1.2059
C -1.7360 -0.3799 -0.5410

Rotational constants (GHz): 0.353, 0.158, 0.135

**FC(F)[C@H]1S[C@]2(OC(F)(F)F)CNCC[C@@H]2[C@@H]1NCc1conn1, C12H15F5N4O2S**

39
FC(F)[C@H]1S[C@]2(OC(F)(F)F)CNCC[C@@H]2[C@@H]1NCc1conn1 C12H15F5N4O2S
H -0.8325 -0.7098 2.4538
C -0.3177 -1.4701 1.8647
C -0.7722 1.4343 0.5465
C 2.4008 1.7486 1.1355
F 0.3435 3.3236 -0.3577
O 3.9695 1.8653 -2.1769
H 1.8862 2.7035 1.1860
C -2.2519 -2.2458 -0.1639
F -1.3778 -0.3126 -3.7955
O -1.0162 -0.7538 -1.7189
C -0.7919 2.5666 -0.4575
C -0.1154 -0.9703 0.4321
C -1.1211 -2.7642 1.8858
H 0.8194 0.6197 -0.6522
N 4.4183 0.6424 -1.6010
H 2.7265 3.3736 -1.5146
C 0.4252 0.4661 0.3600
S -2.3140 0.4892 0.2989
H 1.9881 -0.1939 1.4532
H -0.7645 1.8569 1.5510
H -1.2907 -3.0866 2.9120
N 1.4529 0.6624 1.3769
F -3.0948 -0.4551 -2.5021
C 3.1293 1.6445 -0.1654
C -1.8738 -0.9343 -2.7366
F -1.8244 3.4014 -0.1923
H -2.9913 -1.9835 1.7046
H 0.6520 -1.6305 2.3363
H -0.5605 -3.5595 1.3864
N 3.9207 0.5481 -0.4537
C -1.4338 -0.9586 -0.3383
H 3.1230 1.7231 1.9506
N -2.4092 -2.6522 1.2152
H -3.2328 -2.1354 -0.6232
H 0.5675 -1.6450 -0.0928
H -0.8745 2.2203 -1.4872
H -1.7235 -3.0372 -0.6991
F -2.0202 -2.2248 -3.0572
C 3.1816 2.4336 -1.2631

Rotational constants (GHz): 0.289, 0.162, 0.155